# Enthalpies of homolysis, calculated (gas phase, 298.15 K, ±0.03 eV)

## CC(=O)ON1CCC(c2ccccc2)CC1

| bond | radicals formed | enthalpy of homolysis (eV) |
| --- | --- | --- |
| C-H | CC(=O)ON1CCC(c2cc[c]cc2)CC1 + [H] | 4.897 |
| C-H | CC(=O)ON1CCC(c2[c]cccc2)CC1 + [H] | 4.878 |
| C-H | CC(=O)ON1CCC(c2c[c]ccc2)CC1 + [H] | 4.878 |
| C-C | CC(=O)ON1CC[CH]CC1 + [c]1ccccc1 | 4.435 |
| C-H | CC(=O)ON1C[CH]C(c2ccccc2)CC1 + [H] | 4.348 |
| C-H | [CH2]C(=O)ON1CCC(c2ccccc2)CC1 + [H] | 4.333 |
| C-H | CC(=O)ON1[CH]CC(c2ccccc2)CC1 + [H] | 4.134 |
| C-C | [CH3] + O=[C]ON1CCC(c2ccccc2)CC1 | 3.974 |
| C-H | CC(=O)ON1CC[C](c2ccccc2)CC1 + [H] | 3.850 |
| C-O | C[C]=O + [O]N1CCC(c2ccccc2)CC1 | 2.889 |
| N-O | CC([O])=O + c1ccc(C2CC[N]CC2)cc1 | 2.398 |

## CC(C)(C)C1CCc2cnccc21

| bond | radicals formed | enthalpy of homolysis (eV) |
| --- | --- | --- |
| C-H | CC(C)(C)C1CCc2cnc[c]c21 + [H] | 4.849 |
| C-H | CC(C)(C)C1CCc2cn[c]cc21 + [H] | 4.650 |
| C-H | CC(C)(C)C1CCc2[c]nccc21 + [H] | 4.631 |
| C-H | [CH2]C(C)(C)C1CCc2cnccc21 + [H] | 4.421 |
| C-H | CC(C)(C)C1[CH]Cc2cnccc21 + [H] | 4.198 |
| C-H | CC(C)(C)C1C[CH]c2cnccc21 + [H] | 3.798 |
| C-H | CC(C)(C)[C]1CCc2cnccc21 + [H] | 3.759 |
| C-C | [CH3] + C[C](C)C1CCc2cnccc21 | 3.712 |
| C-C | C[C](C)C + [CH]1CCc2cnccc21 | 3.176 |